Reaction enthalpies from bond strengths (computed, isolated molecules, 298.15 K, bond dissociation enthalpies in kJ/mol, ±1.9 kJ/mol)

CN=CC(C)=O + water (O) → methanol (CO) + CN=CC=O
Broken: C-C in CN=CC(C)=O 370.2, O-H in water (O) 496.4
Formed: C-O in methanol (CO) 384.1, C-H in CN=CC=O 388.6
ΔH = 866.6 - 772.7 = 93.9 kJ/mol

N#CCC(N)CF + hydrogen chloride (Cl) → NCl + N#CCCCF
Broken: N-C in N#CCC(N)CF 371.8, Cl-H in hydrogen chloride (Cl) 431.1
Formed: N-Cl in NCl 256.4, C-H in N#CCCCF 427.2
ΔH = 802.9 - 683.6 = 119.3 kJ/mol